Acidities of CC(=O)c1cccc(C#CC2CNCSC2C=O)c1, calculated (gas phase, 298.15 K, machine-learned potential, ±3 kJ/mol)

ion formed: atom, deprotonation enthalpy (kJ/mol)
- CC(=O)c1cccc(C#CC2CNCS[C-]2C=O)c1: C, 1438
- [CH2-]C(=O)c1cccc(C#CC2CNCSC2C=O)c1: C, 1498